**Geometry and vibrations, computed (isolated molecules, Å, at the energy minimum)**

C[C@H](c1cc(F)c(C(=O)CF)c(/C=N/O)c1)[C@@H]1CSN[C@H]1NO, C14H17F2N3O3S:

40
C14H17F2N3O3S
F -2.28 -2.95 -0.64
H 2.09 -0.98 -0.69
H 1.70 1.46 1.05
C 2.12 0.11 -0.64
H -4.02 -3.74 1.05
C -1.08 0.85 0.24
O 3.78 -1.47 -2.46
H 4.58 -0.86 -0.33
C -3.77 -1.63 1.29
H -2.83 3.76 3.27
C -2.60 -1.00 0.63
H 1.65 2.48 -2.22
N 4.52 0.16 -0.35
O -3.24 2.90 3.17
C -1.87 -1.71 -0.32
H -4.24 -3.14 2.72
N -2.46 2.31 2.17
H -0.79 1.86 0.48
H 0.91 0.22 -2.38
H 1.77 -0.25 1.49
C -0.78 -1.19 -0.98
H 3.49 1.61 -1.41
S 3.99 0.73 1.18
C -2.89 1.13 1.92
C -3.65 -3.05 1.81
C 0.87 2.17 -1.53
H 3.15 -1.82 -3.09
H -3.75 0.74 2.43
O -4.83 -1.05 1.44
C -0.37 0.11 -0.70
H -0.28 -1.80 -1.72
N 3.62 -0.04 -2.60
H 4.53 0.25 -2.94
C 2.20 0.51 0.84
F -2.34 -3.38 2.09
C 0.87 0.65 -1.37
C 3.45 0.52 -1.28
C -2.19 0.32 0.90
H 1.03 2.69 -0.59
H -0.08 2.50 -1.94

Harmonic vibrations (cm^-1): 12, 24, 31, 34, 57, 71, 74, 103, 119, 126, 134, 155, 166, 181, 193, 229, 232, 243, 271, 276, 293, 308, 322, 336, 353, 382, 418, 424, 445, 463, 482, 500, 524, 567, 581, 596, 616, 639, 650, 676, 704, 733, 751, 774, 780, 831, 875, 884, 922, 922, 950, 962, 973, 990, 996, 1006, 1011, 1050, 1056, 1067, 1080, 1095, 1108, 1121, 1133, 1156, 1170, 1198, 1242, 1247, 1262, 1268, 1289, 1298, 1307, 1323, 1330, 1338, 1353, 1366, 1383, 1390, 1394, 1418, 1433, 1449, 1466, 1486, 1494, 1502, 1510, 1512, 1517, 1610, 1652, 1679, 1751, 3036, 3045, 3049, 3071, 3073, 3075, 3118, 3127, 3128, 3139, 3179, 3194, 3218, 3484, 3486, 3838, 3839
Zero-point energy: 813 kJ/mol
Entropy at 298.15 K (vibrations below 60 cm^-1 counted as 60): 668.6 J/(mol K)
Rotational constants (GHz): 0.343, 0.130, 0.112

C[C@H](c1cc(F)c(C(=O)CF)c(/C=N/O)c1)[C@@H]1CSN[C@@H]1NO, C14H17F2N3O3S:

40
C14H17F2N3O3S
H 3.22 -4.60 -1.16
C -0.33 -0.08 0.87
H -0.48 -3.85 -1.85
C -0.35 -2.14 -0.42
O -0.68 2.16 -2.94
C 1.43 -1.68 1.11
H -1.82 -0.60 -0.58
C -1.20 1.36 2.73
H 0.90 1.54 -1.05
H -1.76 3.77 0.97
F 2.56 -2.07 1.72
O -2.59 -3.58 -2.82
C 3.02 -3.86 -0.39
H 0.89 2.34 1.20
F 3.49 -2.64 -0.82
C 1.52 -3.84 -0.15
O 0.90 -4.87 -0.24
N -2.17 -2.68 -1.84
N 0.82 3.62 -1.17
C -0.99 -2.98 -1.44
S -0.07 4.86 -0.35
H -1.92 1.29 0.71
H -0.36 4.17 1.96
C -0.67 3.78 1.00
C 0.20 2.34 -0.80
H 1.79 3.64 -0.84
C -0.96 1.24 1.23
H -3.47 -3.25 -3.04
H -1.75 2.28 2.97
H 1.36 0.11 2.24
C 0.87 -0.48 1.48
H -1.63 2.91 -1.40
H -1.79 0.52 3.09
C -0.09 2.40 0.71
H -0.11 2.94 -3.03
H 3.53 -4.13 0.53
C 0.86 -2.54 0.17
H -0.26 1.38 3.28
N -1.01 2.12 -1.55
C -0.91 -0.91 -0.07

Harmonic vibrations (cm^-1): 16, 27, 37, 38, 66, 80, 101, 113, 116, 125, 138, 149, 156, 180, 196, 211, 229, 243, 250, 270, 297, 318, 328, 347, 353, 401, 422, 450, 462, 496, 504, 531, 550, 570, 593, 615, 623, 630, 667, 679, 698, 725, 750, 761, 772, 864, 883, 894, 916, 919, 933, 952, 957, 987, 999, 1001, 1005, 1048, 1054, 1069, 1077, 1089, 1104, 1109, 1133, 1150, 1178, 1205, 1232, 1243, 1259, 1285, 1296, 1306, 1311, 1318, 1322, 1329, 1341, 1360, 1384, 1390, 1412, 1416, 1433, 1449, 1470, 1486, 1500, 1504, 1506, 1510, 1514, 1611, 1653, 1680, 1751, 3024, 3037, 3058, 3063, 3073, 3092, 3112, 3122, 3125, 3139, 3173, 3200, 3217, 3424, 3504, 3661, 3839
Zero-point energy: 813 kJ/mol
Entropy at 298.15 K (vibrations below 60 cm^-1 counted as 60): 662.1 J/(mol K)
Rotational constants (GHz): 0.341, 0.138, 0.121